Computed conformers of CC(=O)Nc1cc(S)ccc1Br (gas phase, atoms numbered as in the SMILES, hydrogens last, machine-learned potential, ±0.4 kJ/mol)

conformer	shape	ΔE (kJ/mol)
1	C1-C2-N4-C5 176°; C2-N4-C5-C6 2°; C6-C7-S8-H18 -2°	0.00
2	C1-C2-N4-C5 -177°; C2-N4-C5-C6 -3°; C6-C7-S8-H18 91°	6.97
3	C1-C2-N4-C5 3°; C2-N4-C5-C6 -47°; C6-C7-S8-H18 -174°	18.08
4	C1-C2-N4-C5 2°; C2-N4-C5-C6 -46°; C6-C7-S8-H18 5°	18.54